# Tautomeric equilibria (calculated, gas phase, 298.15 K, ±0.02 eV)

tautomer A: tautomer B | ΔH (A to B) (eV) | ΔG (A to B) (eV)
- COCCN(C=O)CNC(C)=O: COCCN(C=O)CN=C(C)O | 0.664 | 0.651
- COCCN(C=O)CNC(C)=O: C=C(O)NCN(C=O)CCOC | 1.203 | 1.219
- COc1ccc(CN(C=O)CC(C)=O)cc1: COc1ccc(CN(C=O)C=C(C)O)cc1 | 0.270 | 0.301
- COc1ccc(CN(C=O)CC(C)=O)cc1: C=C(O)CN(C=O)Cc1ccc(OC)cc1 | 0.392 | 0.422
- CP(C)CN(C=O)CC=O: CP(C)CN(C=O)C=CO | 0.168 | 0.214
- CP(C)CN(C=O)CCC(=O)O: CP(C)CN(C=O)CC=C(O)O | 0.806 | 0.838
- Cc1ccc(CN(C=O)CC(N)=O)cc1: Cc1ccc(CN(C=O)CC(=N)O)cc1 | 0.539 | 0.574
- Cc1ccc(CN(C=O)CC(N)=O)cc1: Cc1ccc(CN(C=O)C=C(N)O)cc1 | 0.879 | 0.903
- NCN(C=O)CC(N)=O: NCN(C=O)C=C(N)O | 0.835 | 0.847
- NCN(C=O)CC(N)=O: N=C(O)CN(C=O)CN | 0.523 | 0.540
- Nc1ccc(CN(C=O)CC(=O)O)cc1: Nc1ccc(CN(C=O)C=C(O)O)cc1 | 0.823 | 0.816
- O=CCN(C=O)COc1ccccc1: O=CN(C=CO)COc1ccccc1 | 0.186 | 0.200